Bond strengths, calculated (isolated molecules, 298.15 K, machine-learned potential, ±0.5 kcal/mol)

COCCC(=O)C(F)(F)F:

bond: radicals formed | bond dissociation enthalpy (kcal/mol)
- C-O: [CH3] (methyl radical) + [O]CCC(=O)C(F)(F)F | 84.8
- C-O: C[O] (methoxy radical) + [CH2]CC(=O)C(F)(F)F | 85.7
- C-C: [CH2]OC + [CH2]C(=O)C(F)(F)F | 80.4
- C-C: [CH2]COC + O=[C]C(F)(F)F | 89.0
- C-C: COCC[C]=O + F[C](F)F | 84.9
- C-F: COCCC(=O)[C](F)F + [F] (fluorine atom) | 116.9
- C-H: [CH2]OCCC(=O)C(F)(F)F + [H] (hydrogen atom) | 97.0
- C-H: CO[CH]CC(=O)C(F)(F)F + [H] (hydrogen atom) | 95.4
- C-H: COC[CH]C(=O)C(F)(F)F + [H] (hydrogen atom) | 92.1

COCCC(=O)c1ccc(C#N)cc1:

- C-O: [CH3] (methyl radical) + N#Cc1ccc(C(=O)CC[O])cc1 | 84.3
- C-O: C[O] (methoxy radical) + [CH2]CC(=O)c1ccc(C#N)cc1 | 85.8
- C-C: [CH2]OC + [CH2]C(=O)c1ccc(C#N)cc1 | 81.2
- C-C: [CH2]COC + N#Cc1ccc([C]=O)cc1 | 85.8
- C-C: COCC[C]=O + N#Cc1cc[c]cc1 | 97.8
- C-C: COCCC(=O)c1cc[c]cc1 + [C]#N | 132.7
- C-H: [CH2]OCCC(=O)c1ccc(C#N)cc1 + [H] (hydrogen atom) | 96.5
- C-H: CO[CH]CC(=O)c1ccc(C#N)cc1 + [H] (hydrogen atom) | 94.5
- C-H: COC[CH]C(=O)c1ccc(C#N)cc1 + [H] (hydrogen atom) | 92.6
- C-H: COCCC(=O)c1[c]cc(C#N)cc1 + [H] (hydrogen atom) | 112.5
- C-H: COCCC(=O)c1c[c]c(C#N)cc1 + [H] (hydrogen atom) | 114.5

COCCC=O:

- C-O: [CH3] (methyl radical) + [O]CCC=O | 84.4
- C-O: C[O] (methoxy radical) + [CH2]CC=O | 85.4
- C-C: [CH2]OC + [CH2]C=O | 79.7
- C-C: [CH2]COC + [CH]=O (formyl radical) | 84.1
- C-H: [CH2]OCCC=O + [H] (hydrogen atom) | 96.5
- C-H: CO[CH]CC=O + [H] (hydrogen atom) | 94.8
- C-H: COC[CH]C=O + [H] (hydrogen atom) | 91.8
- C-H: COCC[C]=O + [H] (hydrogen atom) | 89.6